Conformers of NCCNCCN, computed (isolated molecules, atoms numbered as in the SMILES, hydrogens last, from a machine-learned potential, ±0.4 kJ/mol)

conformer: shape | relative energy (kJ/mol)
1: H8-N1-C2-C3 75°; N1-C2-C3-N4 62°; C2-C3-N4-C5 -171°; C3-N4-C5-C6 -177°; N4-C5-C6-N7 61° | 0.0
2: H8-N1-C2-C3 -54°; N1-C2-C3-N4 -60°; C2-C3-N4-C5 -177°; C3-N4-C5-C6 -169°; N4-C5-C6-N7 63° | 2.5
3: H8-N1-C2-C3 -68°; N1-C2-C3-N4 177°; C2-C3-N4-C5 180°; C3-N4-C5-C6 169°; N4-C5-C6-N7 -63° | 5.2
4: H8-N1-C2-C3 74°; N1-C2-C3-N4 63°; C2-C3-N4-C5 -169°; C3-N4-C5-C6 -180°; N4-C5-C6-N7 -178° | 5.7
5: H8-N1-C2-C3 -59°; N1-C2-C3-N4 -177°; C2-C3-N4-C5 -76°; C3-N4-C5-C6 -167°; N4-C5-C6-N7 62° | 6.6